Relaxed molecules, calculated positions (Å). Atoms in the order of the SMILES, hydrogens last

atom x y z
F1 -0.985 -1.711 1.859
C2 -0.226 -0.608 2.226
C3 0.255 0.119 0.986
C4 1.150 -0.774 0.163
C5 1.105 -0.861 -1.166
C6 0.165 -0.050 -2.008
C7 -0.431 1.115 -1.221
C8 -0.899 0.630 0.136
Br9 -1.820 2.089 1.065
H10 -0.852 0.035 2.842
H11 0.620 -0.970 2.810
H12 0.836 0.979 1.341
H13 1.853 -1.385 0.717
H14 1.768 -1.550 -1.672
H15 0.687 0.330 -2.886
H16 -0.634 -0.696 -2.384
H17 0.324 1.890 -1.074
H18 -1.261 1.563 -1.764
H19 -1.655 -0.145 0.031

Bonds of each atom but hydrogen, with their lengths:
F1: C2 1.388
C2: F1 1.388, C3 1.516, H10 1.088, H11 1.090
C3: C2 1.516, C4 1.509, C8 1.522, H12 1.097
C4: C3 1.509, C5 1.333, H13 1.084
C5: C4 1.333, C6 1.500, H14 1.082
C6: C5 1.500, C7 1.527, H15 1.090, H16 1.094
C7: C6 1.527, C8 1.515, H17 1.092, H18 1.088
C8: C3 1.522, C7 1.515, Br9 1.960, H19 1.088
Br9: C8 1.960

Double bond: C4=C5

SMILES: FC[C@H]1C=CCC[C@@H]1Br

atom x y z
C1 -1.972 -0.080 -4.200
C2 -1.555 0.674 -2.976
O3 -0.850 1.659 -2.982
O4 -2.040 0.118 -1.865
C5 -1.789 0.823 -0.620
C6 -0.432 0.563 -0.053
O7 0.621 1.122 -0.713
C8 -0.267 -0.146 1.070
C9 1.042 -0.437 1.768
C10 0.751 -1.260 3.023
C11 1.734 0.866 2.177
C12 1.966 -1.242 0.848
H13 -1.432 -1.026 -4.225
H14 -1.726 0.501 -5.081
H15 -3.034 -0.304 -4.165
H16 -1.938 1.887 -0.803
H17 -2.550 0.452 0.057
H18 0.286 1.542 -1.518
H19 -1.171 -0.544 1.515
H20 0.104 -0.708 3.706
H21 0.257 -2.198 2.768
H22 1.677 -1.494 3.547
H23 2.669 0.646 2.695
H24 1.098 1.443 2.850
H25 1.957 1.478 1.306
H26 2.903 -1.465 1.365
H27 2.194 -0.685 -0.057
H28 1.500 -2.186 0.566

Bonds of each atom but hydrogen, with their lengths:
C1: C2 1.497, H13 1.090, H14 1.084, H15 1.086
C2: C1 1.497, O3 1.211, O4 1.334
O3: C2 1.211
O4: C2 1.334, C5 1.453
C5: O4 1.453, C6 1.493, H16 1.090, H17 1.084
C6: C5 1.493, O7 1.363, C8 1.338
O7: C6 1.363, H18 0.968
C8: C6 1.338, C9 1.512, H19 1.083
C9: C8 1.512, C10 1.529, C11 1.531, C12 1.532
C10: C9 1.529, H20 1.091, H21 1.090, H22 1.089
C11: C9 1.531, H23 1.091, H24 1.091, H25 1.088
C12: C9 1.532, H26 1.093, H27 1.087, H28 1.090

Double bonds: C2=O3, C6=C8

SMILES: CC(=O)OC/C(O)=C/C(C)(C)C